Bond strengths, computed (isolated molecules, 298.15 K, ±0.5 kcal/mol)

CC(=O)OCC(O)CCN

bond: radicals formed, bond dissociation enthalpy (kcal/mol)
C-C: [CH3] + NCCC(O)CO[C]=O, 94.3
C-O: C[C]=O + NCCC(O)C[O], 98.1
C-O: CC([O])=O + [CH2]C(O)CCN, 88.8
C-C: [CH2]OC(C)=O + NCC[CH]O, 83.8
C-O: CC(=O)OC[CH]CCN + [OH], 98.4
C-C: CC(=O)OC[CH]O + [CH2]CN, 84.3
C-C: [CH2]C(O)COC(C)=O + [CH2]N, 84.5
C-N: [CH2]CC(O)COC(C)=O + [NH2], 86.9
C-H: [CH2]C(=O)OCC(O)CCN + [H], 98.9
C-H: CC(=O)O[CH]C(O)CCN + [H], 101.4
C-H: CC(=O)OC[C](O)CCN + [H], 92.3
O-H: CC(=O)OCC([O])CCN + [H], 107.9
C-H: CC(=O)OCC(O)[CH]CN + [H], 98.1
C-H: CC(=O)OCC(O)C[CH]N + [H], 93.0
N-H: CC(=O)OCC(O)CC[NH] + [H], 101.7

CC(=O)OCC(O)CCc1ccccc1

C-C: [CH3] + O=[C]OCC(O)CCc1ccccc1, 94.3
C-O: C[C]=O + [O]CC(O)CCc1ccccc1, 99.5
C-O: CC([O])=O + [CH2]C(O)CCc1ccccc1, 90.3
C-C: [CH2]OC(C)=O + O[CH]CCc1ccccc1, 87.4
C-O: CC(=O)OC[CH]CCc1ccccc1 + [OH], 95.5
C-C: CC(=O)OC[CH]O + [CH2]Cc1ccccc1, 84.1
C-C: [CH2]C(O)COC(C)=O + [CH2]c1ccccc1, 79.2
C-C: [CH2]CC(O)COC(C)=O + [c]1ccccc1, 103.6
C-H: [CH2]C(=O)OCC(O)CCc1ccccc1 + [H], 98.6
C-H: CC(=O)O[CH]C(O)CCc1ccccc1 + [H], 99.4
C-H: CC(=O)OC[C](O)CCc1ccccc1 + [H], 89.3
O-H: CC(=O)OCC([O])CCc1ccccc1 + [H], 107.9
C-H: CC(=O)OCC(O)[CH]Cc1ccccc1 + [H], 101.3
C-H: CC(=O)OCC(O)C[CH]c1ccccc1 + [H], 90.4
C-H: CC(=O)OCC(O)CCc1[c]cccc1 + [H], 112.4
C-H: CC(=O)OCC(O)CCc1c[c]ccc1 + [H], 112.4
C-H: CC(=O)OCC(O)CCc1cc[c]cc1 + [H], 112.8

CC(=O)OCC(O)CN

C-C: [CH3] + NCC(O)CO[C]=O, 92.5
C-O: C[C]=O + NCC(O)C[O], 98.3
C-O: CC([O])=O + [CH2]C(O)CN, 88.8
C-C: [CH2]OC(C)=O + NC[CH]O, 84.6
C-O: CC(=O)OC[CH]CN + [OH], 98.1
C-C: CC(=O)OC[CH]O + [CH2]N, 76.5
C-N: [CH2]C(O)COC(C)=O + [NH2], 87.5
C-H: [CH2]C(=O)OCC(O)CN + [H], 98.6
C-H: CC(=O)O[CH]C(O)CN + [H], 98.5
C-H: CC(=O)OC[C](O)CN + [H], 91.5
O-H: CC(=O)OCC([O])CN + [H], 106.1
C-H: CC(=O)OCC(O)[CH]N + [H], 91.6
N-H: CC(=O)OCC(O)C[NH] + [H], 99.8

CC(C)(C)CC(O)CC(C)(C)C

C-C: [CH3] + C[C](C)CC(O)CC(C)(C)C, 84.5
C-C: C[C](C)C + [CH2]C(O)CC(C)(C)C, 85.1
C-C: [CH2]C(C)(C)C + CC(C)(C)C[CH]O, 83.3
C-O: CC(C)(C)C[CH]CC(C)(C)C + [OH], 91.6
C-H: [CH2]C(C)(C)CC(O)CC(C)(C)C + [H], 102.1
C-H: CC(C)(C)[CH]C(O)CC(C)(C)C + [H], 98.1
C-H: CC(C)(C)C[C](O)CC(C)(C)C + [H], 91.5
O-H: CC(C)(C)CC([O])CC(C)(C)C + [H], 102.9